## Computed bonds broken and formed (isolated molecules, 298.15 K, bond dissociation enthalpies in kJ/mol, machine-learned potential, ±2 kJ/mol)

N#Cc1nc[nH]n1 + OO → N#CO + Oc1nc[nH]n1: ΔH -220.8 kJ/mol
  broken: C-C in N#Cc1nc[nH]n1 565.6, O-O in OO 209.5
  formed: C-O in N#CO 491.9, C-O in Oc1nc[nH]n1 504.0